## Heats of reaction (computed, isolated molecules, 298.15 K, ±3 kJ/mol)

reaction: heat of reaction (kJ/mol)
C=NOC(=O)CCOC + chlorine (ClCl) → C=NOC(=O)CCOCCl + hydrogen chloride (Cl): -134
C=NOC(=O)CCOC + methane (C) → C=NOC=O + CCCOC: 32
C=NOC(=O)CCOC + methane (C) → C=NOC(C)=O + CCOC: 7
C=NOC(=O)CCOC + chlorine (ClCl) → C=NOC(=O)C(Cl)COC + hydrogen chloride (Cl): -107
C=NOC(=O)CCOC + hydrogen ([H][H]) → CNOC(=O)CCOC: -94
Cc1cc2cccc(C(F)(F)F)c2[nH]1 + chlorine (ClCl) → Cc1cc2ccc(Cl)c(C(F)(F)F)c2[nH]1 + hydrogen chloride (Cl): -109
Cc1cc2cccc(C(F)(F)F)c2[nH]1 + chlorine (ClCl) → FC(F)(F)c1cccc2cc(CCl)[nH]c12 + hydrogen chloride (Cl): -110
Cc1cc2cccc(C(F)(F)F)c2[nH]1 + nitric acid (O[N+](=O)[O-]) → Cc1[nH]c2c(C(F)(F)F)cccc2c1[N+](=O)[O-] + water (O): -129
Cc1cc2cccc(C(F)(F)F)c2[nH]1 + nitric acid (O[N+](=O)[O-]) → Cc1cc2c([N+](=O)[O-])ccc(C(F)(F)F)c2[nH]1 + water (O): -126
N#Cc1ccc(C2NC(=O)C2C(=O)O)cc1 + water (O) → NC(=O)c1ccc(C2NC(=O)C2C(=O)O)cc1: -75
N#Cc1ccc(C2NC(=O)C2C(=O)O)cc1 + nitric acid (O[N+](=O)[O-]) → N#Cc1ccc(C2NC(=O)C2C(=O)O)c([N+](=O)[O-])c1 + water (O): -105
N#Cc1ccc(C2NC(=O)C2C(=O)O)cc1 + methane (C) → CC1C(=O)NC1c1ccc(C#N)cc1 + formic acid (O=CO): 27
N#Cc1ccc(C2NC(=O)C2C(=O)O)cc1 + chlorine (ClCl) → N#Cc1ccc(C2NC(=O)C2C(=O)O)c(Cl)c1 + hydrogen chloride (Cl): -119
N#Cc1ccc(C2NC(=O)C2C(=O)O)cc1 + methane (C) → hydrogen cyanide (C#N) + Cc1ccc(C2NC(=O)C2C(=O)O)cc1: 34
N#Cc1ccc(C2NC(=O)C2C(=O)O)cc1 + methanol (CO) → COC(=O)C1C(=O)NC1c1ccc(C#N)cc1 + water (O): -23
N#Cc1ccc(C2NC(=O)C2C(=O)O)cc1 + methylamine (CN) → CNC(=O)C1C(=O)NC1c1ccc(C#N)cc1 + water (O): -47
N#Cc1ccc(C2NC(=O)C2C(=O)O)cc1 + chlorine (ClCl) → N#Cc1ccc(C2NC(=O)C2(Cl)C(=O)O)cc1 + hydrogen chloride (Cl): -98
C=CCOC(=O)CC1CC1 + hydrogen ([H][H]) → C=CCOC(=O)CC(C)C: -161
C=CCOC(=O)CC1CC1 + hydrogen ([H][H]) → C=CCOC(=O)CCCC: -154
C=CCOC(=O)CC1CC1 + methane (C) → propene (C=CC) + COC(=O)CC1CC1: 15
C=CCOC(=O)CC1CC1 + methane (C) → C=CCOC(C)=O + methylcyclopropane (CC1CC1): 10
C=CCOC(=O)CC1CC1 + chlorine (ClCl) → C=CCOC(=O)C(Cl)C1CC1 + hydrogen chloride (Cl): -113
C=CCOC(=O)CC1CC1 + hydrogen chloride (Cl) → O=C(CC1CC1)OCCCCl: -68
C=CCOC(=O)CC1CC1 + 1,3-butadiene (C=CC=C) → O=C(CC1CC1)OCC1CC=CCC1: -171
C=CCOC(=O)CC1CC1 + bromine (BrBr) → O=C(CC1CC1)OCC(Br)CBr: -123
CNC(=O)c1cccc(SC)c1 + chlorine (ClCl) → CNC(=O)c1cccc(SC)c1Cl + hydrogen chloride (Cl): -102
CNC(=O)c1cccc(SC)c1 + chlorine (ClCl) → CNC(=O)c1ccc(Cl)c(SC)c1 + hydrogen chloride (Cl): -114
CNC(=O)c1cccc(SC)c1 + nitric acid (O[N+](=O)[O-]) → CNC(=O)c1cc(SC)cc([N+](=O)[O-])c1 + water (O): -125
CNC(=O)c1cccc(SC)c1 + methane (C) → CNC=O + CSc1cccc(C)c1: 41
CNC(=O)c1cccc(SC)c1 + hydrogen peroxide (OO) → CNC(=O)c1cccc(S(C)=O)c1 + water (O): -212
CNC(=O)c1cccc(SC)c1 + chlorine (ClCl) → CSc1cccc(C(=O)NCCl)c1 + hydrogen chloride (Cl): -123
CNC(=O)c1cccc(SC)c1 + chlorine (ClCl) → CNC(=O)c1cccc(SCCl)c1 + hydrogen chloride (Cl): -111
CNC(=O)c1cccc(SC)c1 + nitric acid (O[N+](=O)[O-]) → CNC(=O)c1cc(SC)ccc1[N+](=O)[O-] + water (O): -106
C=COC(=O)CCCO + bromine (BrBr) → O=C(CCCO)OC(Br)CBr: -117
C=COC(=O)CCCO + methane (C) → C=COC(=O)CC + ethanol (CCO): 14
C=COC(=O)CCCO + hydrogen bromide (Br) → O=C(CCCO)OCCBr: -66
C=COC(=O)CCCO + chlorine (ClCl) → C=COC(=O)CC(Cl)CO + hydrogen chloride (Cl): -122
C=COC(=O)CCCO + hydrogen ([H][H]) → CCOC(=O)CCCO: -127
C=COC(=O)CCCO → C=COC(=O)CCC=O + hydrogen ([H][H]): 70
C=COC(=O)CCCO + hydrogen bromide (Br) → CC(Br)OC(=O)CCCO: -74
C=COC(=O)CCCO → C=CCC(=O)OC=C + water (O): 44